**Enthalpies of isomers, calculated (gas phase, 298.15 K)**

C10H18N2O (±2 kJ/mol):

{"isomer": "CC(=O)NC[C@@H](CCC#N)C(C)C", "delta_h_relative_to_the_lowest_isomer_listed_kj_per_mol": 0}
{"isomer": "CN(CCC#N)C(=O)CC(C)(C)C", "delta_h_relative_to_the_lowest_isomer_listed_kj_per_mol": 25}
{"isomer": "C#C[C@@H]1CO[C@@H](C(C)(C)C)[C@@H]1NN", "delta_h_relative_to_the_lowest_isomer_listed_kj_per_mol": 327}

C11H11NO3 (±1 kJ/mol):

{"isomer": "O=C(O)C/C=C\\C(=O)Cc1ccncc1", "delta_h_relative_to_the_lowest_isomer_listed_kj_per_mol": 5}
{"isomer": "O=C(O)C/C=C/C(=O)Cc1ccncc1", "delta_h_relative_to_the_lowest_isomer_listed_kj_per_mol": 0}

C6H9ClO2 (±0.8 kJ/mol):

{"isomer": "C#C[C@@H](O)[C@@H](O)CCCl", "delta_h_relative_to_the_lowest_isomer_listed_kj_per_mol": 3}
{"isomer": "C#C[C@@H](O)[C@H](O)CCCl", "delta_h_relative_to_the_lowest_isomer_listed_kj_per_mol": 0}

C9H14FNO3 (±3 kJ/mol):

{"isomer": "C[C@@]12CCO[C@@H]1C[C@](C)(F)[C@H]2[N+](=O)[O-]", "delta_h_relative_to_the_lowest_isomer_listed_kj_per_mol": 352}
{"isomer": "NC(=O)OC(=O)[C@@H]1CCCCC[C@@H]1F", "delta_h_relative_to_the_lowest_isomer_listed_kj_per_mol": 0}